## Conformers of CO[C@H](C(=O)OC(F)(F)F)c1nnon1 (computed, isolated molecules, atoms numbered as in the SMILES, hydrogens last, ±0.4 kJ/mol)

conformer,shape,relative energy (kJ/mol)
1,C1-O2-C3-C4 -77°; O2-C3-C4-O5 4°; C3-C4-O6-C7 -179°; C4-O6-C7-F8 -60°; O2-C3-C11-N12 73°,0.00
2,C1-O2-C3-C4 -75°; O2-C3-C4-O5 -5°; C3-C4-O6-C7 179°; C4-O6-C7-F8 -60°; O2-C3-C11-N12 -81°,0.42
3,C1-O2-C3-C4 -164°; O2-C3-C4-O5 6°; C3-C4-O6-C7 -179°; C4-O6-C7-F8 -180°; O2-C3-C11-N12 72°,2.68
4,C1-O2-C3-C4 -166°; O2-C3-C4-O5 -153°; C3-C4-O6-C7 177°; C4-O6-C7-F8 -62°; O2-C3-C11-N12 64°,3.74
5,C1-O2-C3-C4 64°; O2-C3-C4-O5 -150°; C3-C4-O6-C7 177°; C4-O6-C7-F8 -61°; O2-C3-C11-N12 72°,5.56